Computed enthalpies of homolysis (isolated molecules, 298.15 K, some bonds left out, machine-learned potential, ±0.02 eV)

NC(=O)CSCCl

bond	radicals formed	enthalpy of homolysis (eV)
C-S	NC(=O)C[S] + [CH2]Cl	3.068
C-S	[CH2]C(N)=O + [S]CCl	3.101
C-Cl	[CH2]SCC(N)=O + [Cl]	3.275
C-C	N[C]=O + [CH2]SCCl	3.496
C-H	NC(=O)[CH]SCCl + [H]	3.913
C-H	NC(=O)CS[CH]Cl + [H]	4.025
C-N	[NH2] + O=[C]CSCCl	4.274
N-H	[NH]C(=O)CSCCl + [H]	4.877

COC(=O)CC(C)CN

bond	radicals formed	enthalpy of homolysis (eV)
C-C	C[CH]CC(=O)OC + [CH2]N	3.567
C-C	[CH2]C(=O)OC + C[CH]CN	3.741
C-N	[CH2]C(C)CC(=O)OC + [NH2]	3.763
C-O	[CH3] + CC(CN)CC([O])=O	3.787
C-C	COC(=O)C[CH]CN + [CH3]	3.906
C-H	COC(=O)CC(C)[CH]N + [H]	3.983
C-C	CO[C]=O + [CH2]C(C)CN	4.122
C-H	COC(=O)[CH]C(C)CN + [H]	4.129
C-H	COC(=O)C[C](C)CN + [H]	4.240
C-H	[CH2]OC(=O)CC(C)CN + [H]	4.305
N-H	COC(=O)CC(C)C[NH] + [H]	4.351
C-O	C[O] + CC(CN)C[C]=O	4.353
C-H	[CH2]C(CN)CC(=O)OC + [H]	4.449

C=CCC(C)N

bond	radicals formed	enthalpy of homolysis (eV)
C-C	[CH2]C=C + C[CH]N	2.971
C-C	C=CC[CH]N + [CH3]	3.587
C-N	C=CC[CH]C + [NH2]	3.763
C-H	C=C[CH]C(C)N + [H]	3.810
C-H	C=CC[C](C)N + [H]	3.929
N-H	C=CCC(C)[NH] + [H]	4.376
C-C	[CH]=C + [CH2]C(C)N	4.395
C-H	[CH2]C(N)CC=C + [H]	4.453
C-H	C=[C]CC(C)N + [H]	4.665
C-H	[CH]=CCC(C)N + [H]	4.817

COC(C)=NCCCO

bond	radicals formed	enthalpy of homolysis (eV)
C-O	[CH3] + CC([O])=NCCCO	3.171
C-C	[CH2]N=C(C)OC + [CH2]CO	3.556
C-N	COC(C)=[N] + [CH2]CCO	3.616
C-H	COC(C)=N[CH]CCO + [H]	3.807
C-C	[CH2]CN=C(C)OC + [CH2]O	3.917
C-H	COC(C)=NCC[CH]O + [H]	4.038
C-H	[CH2]C(=NCCCO)OC + [H]	4.158
C-C	CO[C]=NCCCO + [CH3]	4.175
C-O	[CH2]CCN=C(C)OC + [OH]	4.215
C-O	C[O] + C[C]=NCCCO	4.224
C-H	[CH2]OC(C)=NCCCO + [H]	4.329
C-H	COC(C)=NC[CH]CO + [H]	4.376
O-H	COC(C)=NCCC[O] + [H]	4.633

CSc1cncc(N)c1

bond	radicals formed	enthalpy of homolysis (eV)
C-S	[CH3] + Nc1cncc([S])c1	2.912
C-S	C[S] + Nc1c[c]cnc1	3.738
N-H	CSc1cncc([NH])c1 + [H]	3.937
C-H	[CH2]Sc1cncc(N)c1 + [H]	4.086
C-N	CSc1c[c]cnc1 + [NH2]	4.520
C-H	CSc1cn[c]c(N)c1 + [H]	4.630
C-H	CSc1[c]ncc(N)c1 + [H]	4.649
C-H	CSc1[c]c(N)cnc1 + [H]	4.876

COCC1CCC1=O

bond	radicals formed	enthalpy of homolysis (eV)
C-C	[CH2]OC + O=C1[CH]CC1	3.501
C-O	[CH3] + [O]CC1CCC1=O	3.658
C-O	C[O] + [CH2]C1CCC1=O	3.696
C-H	COC[C]1CCC1=O + [H]	3.988
C-H	COCC1C[CH]C1=O + [H]	4.064
C-H	CO[CH]C1CCC1=O + [H]	4.102
C-H	[CH2]OCC1CCC1=O + [H]	4.190
C-H	COCC1[CH]CC1=O + [H]	4.404

OCCOCS

bond	radicals formed	enthalpy of homolysis (eV)
C-S	[CH2]OCCO + [SH]	3.151
C-O	[O]CCO + [CH2]S	3.506
C-C	[CH2]O + [CH2]OCS	3.728
S-H	OCCOC[S] + [H]	3.783
C-O	[CH2]CO + [O]CS	3.796
C-H	OCCO[CH]S + [H]	4.098
C-H	O[CH]COCS + [H]	4.140
C-O	[OH] + [CH2]COCS	4.167
C-H	OC[CH]OCS + [H]	4.219
O-H	[O]CCOCS + [H]	4.652

CC(C)(C)c1nnon1

bond	radicals formed	enthalpy of homolysis (eV)
C-H	[CH2]C(C)(C)c1nnon1 + [H]	4.504
C-C	C[C](C)C + [c]1nnon1	4.918